Computed reaction energies (isolated molecules, 298.15 K, ±0.7 kcal/mol)

reaction	ΔH (kcal/mol)
COCC(C)(N)C#N + methane, C -> ethane, CC + COCC(N)C#N	6.9
COCC(C)(N)C#N + methane, C -> CC(C)(N)C#N + dimethyl ether, COC	5.3
COCC(N)(C#N)CF + chlorine, ClCl -> COCC(N)(C#N)C(F)Cl + hydrogen chloride, Cl	-29.6
COCC(N)(C#N)CF + methane, C -> hydrogen cyanide, C#N + COCC(C)(N)CF	3.9
COCC(N)(C#N)CSC + chlorine, ClCl -> COCC(N)(C#N)C(Cl)SC + hydrogen chloride, Cl	-27.1
COCC(N)(C#N)CSC + methane, C -> hydrogen cyanide, C#N + COCC(C)(N)CSC	5.4
COCC(N)(C#N)Cc1ccc(N)cc1 + water, O -> COCC(N)(Cc1ccc(N)cc1)C(N)=O	-20.6
COCC(N)(C#N)Cc1ccc(N)cc1 + chlorine, ClCl -> N#CC(N)(COCCl)Cc1ccc(N)cc1 + hydrogen chloride, Cl	-31.1
COCC(N)C#N + chlorine, ClCl -> N#CC(N)COCCl + hydrogen chloride, Cl	-31.4
COCC(N)C#N + chlorine, ClCl -> COC(Cl)C(N)C#N + hydrogen chloride, Cl	-32.4
COCCC(N)(C#N)c1cccs1 + nitric acid, O[N+](=O)[O-] -> COCCC(N)(C#N)c1ccc([N+](=O)[O-])s1 + water, O	-28.5
COCCC(N)(C#N)c1cccs1 + water, O -> COCCC(N)(C(N)=O)c1cccs1	-22.8
COc1ccc(C(C)(N)C#N)cc1 + chlorine, ClCl -> COc1ccc(C(N)(C#N)CCl)cc1 + hydrogen chloride, Cl	-27.5
COc1ccc(C(C)(N)C#N)cc1 + methane, C -> hydrogen cyanide, C#N + COc1ccc(C(C)(C)N)cc1	8.8
COc1ccc(C(N)(C#N)CSC)cc1 + water, O -> COc1ccc(C(N)(CSC)C(N)=O)cc1	-18.2
COc1ccc(C(N)(C#N)CSC)cc1 + chlorine, ClCl -> CSCC(N)(C#N)c1ccc(OCCl)cc1 + hydrogen chloride, Cl	-28.7
COc1ccc(CC(N)(C#N)c2cccs2)cc1 + methane, C -> acetonitrile, CC#N + COc1ccc(CC(N)c2cccs2)cc1	1.8
COc1ccc(CC(N)(C#N)c2cccs2)cc1 + water, O -> COc1ccc(CC(N)(C(N)=O)c2cccs2)cc1	-20.4
CP(C)C(C)(N)C#N + water, O -> CP(C)C(C)(N)C(N)=O	-21.1
CP(C)C(C)(N)C#N + methane, C -> hydrogen cyanide, C#N + CP(C)C(C)(C)N	9.1
CP(C)CC(N)(C#N)B(O)O + chlorine, ClCl -> CP(CCl)CC(N)(C#N)B(O)O + hydrogen chloride, Cl	-28.7
CP(C)CC(N)(C#N)B(O)O + water, O -> CP(C)CC(N)(B(O)O)C(N)=O	-25.1
CS(=O)(=O)CC(N)(C#N)CC(=O)O + methanol, CO -> COC(=O)CC(N)(C#N)CS(C)(=O)=O + water, O	-4.8
CS(=O)(=O)CC(N)(C#N)CC(=O)O + methane, C -> CCC(N)(C#N)CS(C)(=O)=O + formic acid, O=CO	6.4